# Computed reaction enthalpies from bond strengths (isolated molecules, 298.15 K, bond dissociation enthalpies in kJ/mol, machine-learned potential, ±1.8 kJ/mol)

CN=C(C)C(N)=O + [H][H] → CC=NC + NC=O; broken C-C in CN=C(C)C(N)=O 361.5, H-H in [H][H] 435.4; formed C-H in CC=NC 404.9, C-H in NC=O 392.6; ΔH 796.9 - 797.5 = -0.6 kJ/mol

CN=C(C)C=O + N → CN=C(C=O)CN + [H][H]; broken C-H in CN=C(C)C=O 384.3, N-H in N 448.6; formed C-N in CN=C(C=O)CN 306.5, H-H in [H][H] 435.4; ΔH 832.9 - 741.9 = 91.0 kJ/mol

CN=C(C)CCO + Cl → CN=C(C)CCl + CO; broken C-C in CN=C(C)CCO 332.3, Cl-H in Cl 431.1; formed C-Cl in CN=C(C)CCl 305.9, C-H in CO 401.6; ΔH 763.4 - 707.5 = 55.9 kJ/mol